Conformers, calculated (isolated molecules, atoms numbered as in the SMILES, hydrogens last, from a machine-learned potential, ±0.4 kJ/mol)

**CC(=O)Cc1ccc(CO)o1**

conformer,shape,energy above the lowest (kJ/mol)
1,C1-C2-C4-C5 41°; C2-C4-C5-C6 -115°; C7-C8-C9-O10 114°; C8-C9-O10-H21 63°,0.0
2,C1-C2-C4-C5 45°; C2-C4-C5-C6 90°; C7-C8-C9-O10 -113°; C8-C9-O10-H21 -61°,1.5
3,C1-C2-C4-C5 45°; C2-C4-C5-C6 92°; C7-C8-C9-O10 109°; C8-C9-O10-H21 59°,1.7
4,C1-C2-C4-C5 -73°; C2-C4-C5-C6 -45°; C7-C8-C9-O10 -110°; C8-C9-O10-H21 -58°,4.9

**CC(=O)Cc1ccc(N)o1**

conformer,shape,energy above the lowest (kJ/mol)
1,C1-C2-C4-C5 39°; C2-C4-C5-C6 -116°; C7-C8-N9-H18 -21°,0.0
2,C1-C2-C4-C5 40°; C2-C4-C5-C6 93°; C7-C8-N9-H18 20°,1.5
3,C1-C2-C4-C5 55°; C2-C4-C5-C6 89°; C7-C8-N9-H18 21°,2.1
4,C1-C2-C4-C5 41°; C2-C4-C5-C6 90°; C7-C8-N9-H18 -19°,2.1